Bonds broken and formed, computed (isolated molecules, 298.15 K, bond dissociation enthalpies in kcal/mol, ±0.6 kcal/mol):

COC(=O)C1CCCC(CN)N1 + ClCl → COC(=O)C1CCCC(Cl)N1 + NCCl: ΔH -30.0 kcal/mol
  broken: C-C in COC(=O)C1CCCC(CN)N1 77.1, Cl-Cl in ClCl 57.8
  formed: C-Cl in COC(=O)C1CCCC(Cl)N1 83.0, C-Cl in NCCl 81.9